Relaxed molecules, computed positions (Å). Atoms in the order of the SMILES, hydrogens last

## N#CCO[SiH2]Cc1ccccc1

Triple bond: N1#C2
Aromatic bonds: C7:C8, C7:C12, C8:C9, C9:C10, C10:C11, C11:C12

Angles: N1–C2–C3 180°, C2–C3–O4 111°, C3–O4–Si5 123°, O4–Si5–C6 110°, Si5–C6–C7 109°, C6–C7–C8 121°, C6–C7–C12 121°, C8–C7–C12 118°, C7–C8–C9 121°, C8–C9–C10 120°, C9–C10–C11 119°, C10–C11–C12 120°, C7–C12–C11 121°

23
N#CCO[SiH2]Cc1ccccc1
N 0.743 3.324 -2.858
C 0.962 2.545 -2.033
C 1.233 1.553 -0.977
O 0.949 2.079 0.297
Si -0.558 2.070 0.969
C -0.847 0.448 1.854
C -0.513 -0.684 0.925
C 0.751 -1.277 0.954
C 1.101 -2.257 0.031
C 0.191 -2.660 -0.941
C -1.073 -2.081 -0.976
C -1.420 -1.102 -0.052
H 2.288 1.291 -1.013
H 0.657 0.651 -1.196
H -0.600 3.210 1.897
H -1.561 2.213 -0.108
H -0.225 0.410 2.750
H -1.891 0.400 2.175
H 1.466 -0.963 1.704
H 2.084 -2.706 0.072
H 0.461 -3.421 -1.659
H -1.791 -2.391 -1.722
H -2.403 -0.650 -0.092

## CC(=O)O[C@@H](O)/C=C/CO

Double bonds: C2=O3, C7=C8

Angles: C1–C2–O3 125°, C1–C2–O4 112°, O3–C2–O4 123°, C2–O4–C5 114°, O4–C5–O6 111°, O4–C5–C7 106°, O6–C5–C7 111°, C5–C7–C8 123°, C7–C8–C9 124°, C8–C9–O10 114°

C5 [C@@H]: H14, O6, C7 clockwise seen from O4
C7=C8 E: C5 and C9 on opposite sides

20
CC(=O)O[C@@H](O)/C=C/CO
C 0.347 2.542 -2.652
C 0.523 2.228 -1.200
O 0.874 3.018 -0.354
O 0.223 0.948 -0.931
C 0.396 0.576 0.463
O -0.491 1.255 1.275
C 0.167 -0.896 0.522
C -0.684 -1.468 1.367
C -0.919 -2.943 1.453
O -0.072 -3.718 0.630
H -0.707 2.449 -2.908
H 0.898 1.827 -3.258
H 0.687 3.553 -2.848
H 1.428 0.834 0.713
H -0.195 2.172 1.282
H 0.737 -1.487 -0.181
H -1.259 -0.847 2.044
H -1.936 -3.168 1.131
H -0.845 -3.259 2.499
H 0.827 -3.619 0.953

## C/N=C(/CCF)c1ccc(Cl)cc1

Double bond: N2=C3
Aromatic bonds: C7:C8, C7:C13, C8:C9, C9:C10, C10:C12, C12:C13

Angles: C1–N2–C3 121°, N2–C3–C4 118°, N2–C3–C7 126°, C4–C3–C7 116°, C3–C4–C5 113°, C4–C5–F6 108°, C3–C7–C8 121°, C3–C7–C13 121°, C8–C7–C13 119°, C7–C8–C9 121°, C8–C9–C10 119°, C9–C10–Cl11 119°, C9–C10–C12 121°, Cl11–C10–C12 119°, C10–C12–C13 119°, C7–C13–C12 121°

N2=C3 Z: C1 and C7 on the same side

24
C/N=C(/CCF)c1ccc(Cl)cc1
C -1.400 -1.697 1.367
N -1.279 -0.254 1.475
C -0.534 0.399 0.674
C -0.480 1.897 0.808
C -1.403 2.429 1.878
F -1.302 3.817 1.892
C 0.329 -0.186 -0.396
C 1.337 -1.096 -0.076
C 2.156 -1.630 -1.062
C 1.955 -1.254 -2.383
Cl 2.962 -1.924 -3.620
C 0.961 -0.349 -2.728
C 0.159 0.188 -1.729
H -2.448 -1.958 1.494
H -1.039 -2.111 0.423
H -0.852 -2.163 2.186
H -0.736 2.358 -0.150
H 0.548 2.200 1.021
H -1.130 2.062 2.863
H -2.439 2.168 1.680
H 1.485 -1.388 0.955
H 2.940 -2.331 -0.814
H 0.823 -0.070 -3.762
H -0.614 0.897 -1.997

## CS/C=C/OCCl

Double bond: C3=C4

Angles: C1–S2–C3 100°, S2–C3–C4 119°, C3–C4–O5 127°, C4–O5–C6 117°, O5–C6–Cl7 113°

C3=C4 E: S2 and O5 on opposite sides

14
CS/C=C/OCCl
C -0.045 -2.586 1.057
S 0.353 -2.028 -0.613
C 0.259 -0.295 -0.375
C -0.594 0.421 -1.114
O -0.705 1.779 -1.166
C 0.217 2.523 -0.451
Cl -0.122 2.541 1.311
H -1.061 -2.311 1.323
H 0.655 -2.167 1.776
H 0.051 -3.670 1.058
H 0.933 0.155 0.341
H -1.298 -0.045 -1.788
H 1.226 2.136 -0.570
H 0.131 3.547 -0.788